# Isomers, computed (isolated molecules, 298.15 K, machine-learned potential, ±0.011 eV)

## C11H11F3OS

isomer	enthalpy above the lowest of these (eV)
CS/C=C\[C@H](O)c1ccc(C(F)(F)F)cc1	0.000
CS/C=C/[C@H](O)c1ccc(C(F)(F)F)cc1	0.030

## C8H13NO2

isomer	enthalpy above the lowest of these (eV)
NC(=O)[C@H]1CO[C@@H](C2CC2)C1	0.000
NC(=O)[C@H]1CO[C@H](C2CC2)C1	0.026

## C14H12N2O

isomer	enthalpy above the lowest of these (eV)
C(=C\Oc1ccccc1)/C=N/c1ccncc1	0.000
C(=C/Oc1ccccc1)/C=N/c1ccncc1	0.011
C(/C=C/Oc1ccccc1)=N/c1ccncc1	0.053
C(=C/Oc1ccccc1)/C=N\c1ccncc1	0.093

## C12H15NO3

isomer	enthalpy above the lowest of these (eV)
CC(C)/C=C/[C@H](O)c1ccc([N+](=O)[O-])cc1	0.000
CC(C)/C=C\[C@H](O)c1ccc([N+](=O)[O-])cc1	0.075

## C7H11BO4

isomer	enthalpy above the lowest of these (eV)
C=C(CO/C=C/C(C)=O)B(O)O	0.000
C=C(CO/C=C\C(C)=O)B(O)O	0.010

## C5H10O2S

isomer	enthalpy above the lowest of these (eV)
O=CC[C@H](S)CCO	0.000
CS[C@H](C=O)CCO	0.017
C[C@H](CC=O)[S@](C)=O	0.445